Calculated geometry (gas phase, Å, at the energy minimum)

**CP(C)N(C#N)C(=O)c1c[nH]nc1O, C7H9N4O2P**

23
CP(C)N(C#N)C(=O)c1c[nH]nc1O C7H9N4O2P
C -1.3575 0.8295 2.1499
C 0.4662 0.0564 3.1551
O 1.7806 -0.4361 0.7038
H -0.0373 1.7732 -3.1622
H 1.3747 -2.3204 -1.4679
H -0.1513 -2.0075 -2.3378
C -1.2031 0.5309 -0.7641
H -2.2292 1.1716 4.0247
C -0.0998 0.3038 1.8662
C 0.0772 0.6984 -3.2919
N -2.3264 0.7698 -0.9386
H 0.5799 0.5279 -4.2448
N -1.4490 0.8561 3.4795
H 1.3952 -2.0449 -3.2125
P 1.1882 0.0230 -2.0094
C 0.9090 -1.7626 -2.2778
H -2.1588 1.1633 1.5167
H -0.9054 0.2294 -3.3203
O 1.6711 -0.4451 3.4082
C 0.6443 0.0214 0.6594
H 2.0849 -0.5911 2.5394
N -0.3502 0.3906 4.1321
N 0.0970 0.2627 -0.6076

Rotational constants (GHz): 1.242, 0.400, 0.320

**CP(C)N(C#N)S(=O)(=O)C(=O)c1nnnc(C(F)(F)F)c1Cl, C8H6ClF3N5O3PS**

28
CP(C)N(C#N)S(=O)(=O)C(=O)c1nnnc(C(F)(F)F)c1Cl C8H6ClF3N5O3PS
H -4.7199 -2.5365 -1.7907
C -4.3066 -1.7301 -1.1841
S -1.2001 0.9109 -0.5754
O -1.4220 1.2451 -1.9334
F 5.4776 3.2181 1.5172
C 2.6803 1.0259 0.6735
H -0.8605 -3.1746 -0.7502
C -1.9479 -3.1498 -0.7546
P -2.5240 -1.6161 -1.5548
N 2.2234 3.3975 -0.6323
H -2.3260 -3.2674 0.2608
C 1.5682 1.2501 -0.1260
C 3.5407 2.1185 0.7606
F 5.6048 1.0973 1.1913
H -4.7990 -0.8021 -1.4676
F 4.5056 1.8701 2.8810
H -4.4966 -1.9439 -0.1322
C 0.5086 0.2276 -0.3951
N 1.3582 2.4175 -0.7400
N -2.0957 -0.4537 -0.2664
O -1.3874 1.8066 0.5101
C 4.8093 2.0867 1.6011
O 0.6953 -0.9497 -0.4814
N 3.3063 3.2540 0.1147
N -2.5220 -1.1219 2.1099
C -2.3067 -0.7687 1.0258
Cl 2.9459 -0.4333 1.5034
H -2.3097 -3.9783 -1.3652

Rotational constants (GHz): 0.552, 0.116, 0.107